Computed deprotonation enthalpies (isolated molecules, 298.15 K, machine-learned potential, ±0.02 eV)

C=Cc1cc(O)ccn1:

ion formed	atom	deprotonation enthalpy (eV)
C=Cc1cc([O-])ccn1	O	14.637

CCOC1(O)CCC1C:

ion formed	atom	deprotonation enthalpy (eV)
CCOC1([O-])CCC1C	O	15.671